Calculated reaction enthalpies from bond strengths (isolated molecules, 298.15 K, bond dissociation enthalpies in kJ/mol, machine-learned potential, ±2 kJ/mol):

COC(=O)COCOc1ccccc1 + [H][H] → COC=O + COCOc1ccccc1: ΔH -14.4 kJ/mol
  broken: C-C in COC(=O)COCOc1ccccc1 374.5, H-H in [H][H] 435.4
  formed: C-H in COC=O 415.9, C-H in COCOc1ccccc1 408.4